Calculated positions (bohr) and forces (hartree/bohr, ±0.00018), one bond to hydrogen stretched or pressed. Atoms in the order of the SMILES, hydrogens last

molecule,bond,relaxed length (bohr),length (bohr),"force on H, away from its neighbour (hartree/bohr)",energy above the relaxed shape (hartree)
C=C(C)/C=C(/C)O,C3–H12,2.055,1.808,0.1257,0.0137
CC(=O)CC#CF,C1–H9,2.050,1.806,0.1259,0.0135
C=C(C)CO/C=C/Cl,C4–H14,2.065,2.273,-0.0500,0.0058

# C=C(C)/C=C(/C)O

17
positions, forces
C -2.830 -1.905 1.855 0.0003 -0.0011 -0.0007
C -1.429 -1.678 -0.248 0.0013 0.0019 -0.0013
C -1.190 -3.825 -2.089 0.0649 0.0943 -0.0349
C -0.053 0.634 -0.927 -0.0001 0.0004 0.0009
C 1.309 2.054 0.679 -0.0004 0.0002 -0.0009
C 2.775 4.338 -0.063 0.0000 0.0001 -0.0004
O 1.562 1.552 3.183 0.0002 -0.0001 0.0006
H -3.155 -0.326 3.112 -0.0001 0.0003 0.0003
H -3.770 -3.665 2.298 -0.0001 0.0001 0.0002
H -1.840 -3.233 -3.954 0.0012 0.0015 -0.0003
H 0.780 -4.397 -2.291 0.0007 0.0018 -0.0006
H -2.166 -5.255 -1.569 -0.0680 -0.0992 0.0367
H 0.006 1.151 -2.903 0.0001 0.0000 0.0001
H 2.539 4.737 -2.063 0.0001 -0.0001 0.0003
H 4.773 4.060 0.347 -0.0001 0.0000 0.0001
H 2.138 5.965 1.028 0.0000 0.0000 0.0000
H 0.687 -0.009 3.536 0.0000 0.0000 0.0000

# CC(=O)CC#CF

12
positions, forces
C -2.219 -1.687 1.029 0.0521 0.1036 -0.0323
C 0.280 -2.229 -0.205 0.0012 0.0021 -0.0010
O 1.222 -4.309 -0.222 -0.0008 0.0002 0.0004
C 1.608 -0.050 -1.556 -0.0001 -0.0004 0.0000
C 1.308 2.409 -0.336 0.0001 -0.0001 -0.0001
C 1.061 4.410 0.691 -0.0001 0.0002 0.0002
F 0.799 6.554 1.782 0.0001 -0.0002 -0.0001
H -3.440 -0.634 -0.251 0.0009 0.0014 -0.0004
H -3.001 -3.238 1.524 -0.0544 -0.1082 0.0344
H -1.918 -0.494 2.682 0.0007 0.0012 -0.0010
H 3.592 -0.552 -1.741 0.0004 0.0000 -0.0001
H 0.813 0.029 -3.461 0.0000 0.0000 0.0000

# C=C(C)CO/C=C/Cl

17
positions, forces
C -2.625 3.316 2.038 -0.0003 0.0009 0.0004
C -0.495 2.247 1.223 -0.0020 -0.0010 0.0001
C 1.974 3.619 1.057 -0.0001 0.0001 -0.0004
C -0.462 -0.481 0.485 -0.0404 -0.0177 0.0014
O 0.403 -0.661 -2.059 -0.0018 -0.0002 0.0024
C 0.614 -3.023 -2.996 0.0002 -0.0012 0.0004
C 0.098 -5.176 -1.784 0.0000 0.0006 -0.0004
Cl 0.493 -8.035 -3.310 0.0000 0.0000 -0.0001
H -2.664 5.266 2.648 0.0001 -0.0002 -0.0001
H -4.376 2.266 2.122 0.0002 0.0000 -0.0002
H 1.773 5.574 1.662 0.0000 -0.0004 -0.0001
H 3.391 2.705 2.244 0.0003 -0.0001 0.0000
H 2.687 3.588 -0.874 0.0000 0.0000 0.0001
H -2.535 -1.397 0.653 0.0458 0.0198 -0.0033
H 0.836 -1.544 1.701 -0.0020 -0.0009 -0.0003
H 1.274 -3.024 -4.927 0.0001 0.0002 0.0000
H -0.570 -5.325 0.130 0.0000 0.0000 0.0000